**Isomers (calculated, isolated molecules, 298.15 K)**

C8H17NOS (±0.2 kcal/mol)

| isomer | relative enthalpy (kcal/mol) |
| --- | --- |
| NC[C@@H]1C[C@@H](S)CC[C@@H]1CO | 5.4 |
| NC[C@@H]1C[C@H](S)CC[C@@H]1CO | 2.0 |
| NC[C@@H]1C[C@@H](S)CC[C@H]1CO | 1.1 |
| NC[C@@H]1C[C@H](S)CC[C@H]1CO | 0.0 |

C10H15N3S (±0.2 kcal/mol)

| isomer | relative enthalpy (kcal/mol) |
| --- | --- |
| C1CC[C@@H]2NCc3nnsc3[C@H]2CC1 | 1.1 |
| C1CC[C@@H]2NCc3nnsc3[C@@H]2CC1 | 0.0 |

C8H10O2S (±0.5 kcal/mol)

| isomer | relative enthalpy (kcal/mol) |
| --- | --- |
| C=Cc1oc(OC)cc1SC | 22.4 |
| OCc1cccc(OCS)c1 | 0.0 |

C10H13NO5S (±0.3 kcal/mol)

| isomer | relative enthalpy (kcal/mol) |
| --- | --- |
| CO[C@@](O)(Cc1ccc([N+](=O)[O-])cc1)[S@](C)=O | 1.3 |
| CO[C@@](O)(Cc1ccc([N+](=O)[O-])cc1)[S@@](C)=O | 0.0 |

C7H10N4O6S (±0.8 kcal/mol)

| isomer | relative enthalpy (kcal/mol) |
| --- | --- |
| COC(=O)CCNS(=O)(=O)c1nc(C(N)=O)no1 | 19.6 |
| C[C@@](N)(Oc1cc(C(=O)O)c(O)nn1)S(N)(=O)=O | 0.0 |

C4H9NOS (±0.17 kcal/mol)

| isomer | relative enthalpy (kcal/mol) |
| --- | --- |
| CS[C@@H]1N[C@@H]1CO | 1.4 |
| CS[C@@H]1N[C@H]1CO | 0.0 |

C7H8O2 (±0.19 kcal/mol)

| isomer | relative enthalpy (kcal/mol) |
| --- | --- |
| C#CC/C=C\C(=O)OC | 2.1 |
| C#CC/C=C/C(=O)OC | 0.0 |

C16H11N5OS (±1 kcal/mol)

| isomer | relative enthalpy (kcal/mol) |
| --- | --- |
| N#Cc1ccc2cnnnc2c1S[C@@H]1OCCc2cnccc21 | 48.2 |
| C(=C\c1cccc2cc3ncncc3nc12)/COc1cnns1 | 37.9 |
| O=C(c1cc[nH]n1)c1ccccc1Nc1ccc2csnc2n1 | 0.0 |